Computed conformers (gas phase, atoms numbered as in the SMILES, hydrogens last, machine-learned potential, ±0.1 kcal/mol)

CC(=O)NCC(=O)OCO:

conformer	shape	energy above the lowest (kcal/mol)
1	C1-C2-N4-C5 -180°; C2-N4-C5-C6 -178°; N4-C5-C6-O7 0°; C5-C6-O8-C9 -179°; C6-O8-C9-O10 -68°; hydrogen bond O10-H···O7 2.25 Å	0.00
2	C1-C2-N4-C5 169°; C2-N4-C5-C6 -75°; N4-C5-C6-O7 -11°; C5-C6-O8-C9 -179°; C6-O8-C9-O10 -67°; hydrogen bond O10-H···O7 2.22 Å	0.50
3	C1-C2-N4-C5 169°; C2-N4-C5-C6 -91°; N4-C5-C6-O7 -4°; C5-C6-O8-C9 178°; C6-O8-C9-O10 68°; hydrogen bond O10-H···O7 2.24 Å	0.93
4	C1-C2-N4-C5 172°; C2-N4-C5-C6 -65°; N4-C5-C6-O7 162°; C5-C6-O8-C9 179°; C6-O8-C9-O10 68°; hydrogen bond O10-H···O7 2.20 Å	1.41
5	C1-C2-N4-C5 -178°; C2-N4-C5-C6 -174°; N4-C5-C6-O7 -178°; C5-C6-O8-C9 179°; C6-O8-C9-O10 68°; hydrogen bond O10-H···O7 2.23 Å	2.28

OCCc1ccsc1:

conformer	shape	energy above the lowest (kcal/mol)
1	H9-O1-C2-C3 -63°; O1-C2-C3-C4 60°; C2-C3-C4-C5 -85°	0.00
2	H9-O1-C2-C3 178°; O1-C2-C3-C4 177°; C2-C3-C4-C5 -74°	0.97

CCCC(=O)C[S@](C)=O:

conformer	shape	energy above the lowest (kcal/mol)
1	C1-C2-C3-C4 -179°; C2-C3-C4-O5 1°; C3-C4-C6-S7 85°; C4-C6-S7-C8 60°	0.00
2	C1-C2-C3-C4 71°; C2-C3-C4-O5 9°; C3-C4-C6-S7 85°; C4-C6-S7-C8 61°	0.03
3	C1-C2-C3-C4 -72°; C2-C3-C4-O5 -6°; C3-C4-C6-S7 85°; C4-C6-S7-C8 60°	0.11
4	C1-C2-C3-C4 58°; C2-C3-C4-O5 -131°; C3-C4-C6-S7 74°; C4-C6-S7-C8 54°	1.20
5	C1-C2-C3-C4 -178°; C2-C3-C4-O5 -105°; C3-C4-C6-S7 86°; C4-C6-S7-C8 61°	1.20

C[C@H](CCO)OC(=O)C[C@H]1CO1:

conformer	shape	energy above the lowest (kcal/mol)
1	C1-C2-C3-C4 -65°; C2-C3-C4-O5 -79°; C3-C4-O5-H21 75°; C1-C2-O6-C7 -80°; C2-O6-C7-O8 -1°; hydrogen bond O5-H···O12 2.12 Å	0.00
2	C1-C2-C3-C4 -177°; C2-C3-C4-O5 78°; C3-C4-O5-H21 -48°; C1-C2-O6-C7 -80°; C2-O6-C7-O8 0°	0.15
3	C1-C2-C3-C4 177°; C2-C3-C4-O5 -60°; C3-C4-O5-H21 -69°; C1-C2-O6-C7 -80°; C2-O6-C7-O8 1°	1.40
4	C1-C2-C3-C4 -55°; C2-C3-C4-O5 -66°; C3-C4-O5-H21 49°; C1-C2-O6-C7 -152°; C2-O6-C7-O8 1°	1.52
5	C1-C2-C3-C4 174°; C2-C3-C4-O5 -177°; C3-C4-O5-H21 -69°; C1-C2-O6-C7 -81°; C2-O6-C7-O8 -1°	1.55